**Calculated geometry (isolated molecules, Å, at the energy minimum)**

21
C7H11NO2
C -0.09 -0.14 1.18
C 0.55 -0.71 -0.06
H -1.47 0.38 -2.67
H 0.26 -1.76 -0.13
C 0.70 1.47 -1.36
H 0.15 2.03 -0.61
H 1.63 -0.70 0.11
H -1.84 0.48 -0.94
C -0.27 -0.41 3.49
H -1.36 -0.45 3.46
O 0.28 -0.86 2.25
H 0.11 -1.09 4.25
C -1.28 -0.06 -1.70
H 1.76 1.52 -1.13
H -1.61 -1.10 -1.72
C 0.96 -0.70 -2.43
N 1.54 -1.27 -3.25
O -0.83 0.81 1.25
H 0.53 1.93 -2.33
H 0.04 0.61 3.70
C 0.22 0.02 -1.37
SMILES: COC(=O)CC(C)(C)C#N